**Bond strengths (calculated, gas phase, 298.15 K, some bonds left out, ±2 kJ/mol)**

c1ccc(CC2=NOCC2)cc1:

| bond | radicals formed | bond dissociation enthalpy (kJ/mol) |
| --- | --- | --- |
| C-H | [CH](C1=NOCC1)c1ccccc1 + [H] | 336.9 |
| C-H | [CH]1CON=C1Cc1ccccc1 + [H] | 353.3 |
| C-C | [c]1ccccc1 + [CH2]C1=NOCC1 | 373.7 |
| C-H | [CH]1CC(Cc2ccccc2)=NO1 + [H] | 389.7 |
| C-C | [CH2]c1ccccc1 + [C]1=NOCC1 | 395.0 |
| C-H | [c]1cccc(CC2=NOCC2)c1 + [H] | 471.4 |
| C-H | [c]1ccccc1CC1=NOCC1 + [H] | 471.5 |
| C-H | [c]1ccc(CC2=NOCC2)cc1 + [H] | 472.7 |

C=CCC(=O)N(C)CC=O:

| bond | radicals formed | bond dissociation enthalpy (kJ/mol) |
| --- | --- | --- |
| C-C | [CH2]C=C + CN([C]=O)CC=O | 299.7 |
| C-C | [CH2]N(C)C(=O)CC=C + [CH]=O | 314.0 |
| C-H | C=CCC(=O)N(C)[CH]C=O + [H] | 344.9 |
| C-N | C=CCC(=O)[N]C + [CH2]C=O | 346.7 |
| C-H | C=C[CH]C(=O)N(C)CC=O + [H] | 348.6 |
| C-H | C=CCC(=O)N(C)C[C]=O + [H] | 372.9 |
| C-N | C=CCC(=O)[N]CC=O + [CH3] | 373.3 |
| C-N | C=CC[C]=O + C[N]CC=O | 381.1 |
| C-H | [CH2]N(CC=O)C(=O)CC=C + [H] | 392.4 |
| C-C | [CH]=C + [CH2]C(=O)N(C)CC=O | 405.1 |
| C-H | C=[C]CC(=O)N(C)CC=O + [H] | 448.2 |
| C-H | [CH]=CCC(=O)N(C)CC=O + [H] | 464.6 |

C#CC(CN)CC#N:

| bond | radicals formed | bond dissociation enthalpy (kJ/mol) |
| --- | --- | --- |
| C-C | C#C[CH]CN + [CH2]C#N | 301.5 |
| C-C | C#C[CH]CC#N + [CH2]N | 306.8 |
| C-N | C#CC([CH2])CC#N + [NH2] | 367.0 |
| C-H | C#C[C](CN)CC#N + [H] | 370.6 |
| C-H | C#CC([CH]N)CC#N + [H] | 385.3 |
| C-H | C#CC([CH]C#N)CN + [H] | 395.0 |
| N-H | C#CC(C[NH])CC#N + [H] | 416.9 |
| C-C | C#CC([CH2])CN + [C]#N | 506.7 |
| C-C | [C]#C + N#CC[CH]CN | 521.4 |
| C-H | [C]#CC(CN)CC#N + [H] | 554.7 |

CSCSCc1ccccc1:

| bond | radicals formed | bond dissociation enthalpy (kJ/mol) |
| --- | --- | --- |
| C-S | CSC[S] + [CH2]c1ccccc1 | 267.3 |
| C-S | C[S] + [CH2]SCc1ccccc1 | 285.0 |
| C-S | [CH2]SC + [S]Cc1ccccc1 | 291.4 |
| C-S | [CH3] + [S]CSCc1ccccc1 | 311.1 |
| C-H | CSCS[CH]c1ccccc1 + [H] | 357.3 |
| C-H | CS[CH]SCc1ccccc1 + [H] | 380.3 |
| C-H | [CH2]SCSCc1ccccc1 + [H] | 395.2 |
| C-C | [CH2]SCSC + [c]1ccccc1 | 408.5 |
| C-H | CSCSCc1c[c]ccc1 + [H] | 471.4 |
| C-H | CSCSCc1cc[c]cc1 + [H] | 472.4 |
| C-H | CSCSCc1[c]cccc1 + [H] | 473.7 |

Cc1c(S(=O)(=O)N(C)c2nnon2)cnc2cnoc12:

| bond | radicals formed | bond dissociation enthalpy (kJ/mol) |
| --- | --- | --- |
| C-H | [CH2]c1c(S(=O)(=O)N(C)c2nnon2)cnc2cnoc12 + [H] | 380.8 |
| C-H | [CH2]N(c1nnon1)S(=O)(=O)c1cnc2cnoc2c1C + [H] | 408.4 |
| C-N | C[N]S(=O)(=O)c1cnc2cnoc2c1C + [c]1nnon1 | 446.3 |
| C-C | [CH3] + CN(c1nnon1)S(=O)(=O)c1[c]c2oncc2nc1 | 455.2 |
| C-H | Cc1c(S(=O)(=O)N(C)c2nnon2)[c]nc2cnoc12 + [H] | 458.5 |
| C-H | Cc1c(S(=O)(=O)N(C)c2nnon2)cnc2[c]noc12 + [H] | 493.3 |

C=CC1(C)OCCO1:

| bond | radicals formed | bond dissociation enthalpy (kJ/mol) |
| --- | --- | --- |
| C-C | C=C[C]1OCCO1 + [CH3] | 310.1 |
| C-H | C=CC1(C)O[CH]CO1 + [H] | 398.0 |
| C-C | [CH]=C + C[C]1OCCO1 | 402.2 |
| C-H | [CH2]C1(C=C)OCCO1 + [H] | 437.3 |
| C-H | C=[C]C1(C)OCCO1 + [H] | 459.1 |
| C-H | [CH]=CC1(C)OCCO1 + [H] | 466.0 |